# Proton affinities of Nc1cnncc1CO (computed, isolated molecules, 298.15 K, ±2 kJ/mol)

ion formed,atom,proton affinity (kJ/mol)
Nc1cn[nH+]cc1CO,N,979
Nc1c[nH+]ncc1CO,N,956
[NH3+]c1cnncc1CO,N,847